## Geometry and vibrations (computed, isolated molecules, Å, at the energy minimum)

### Br[C@@H]1C[C@H]2CCOC[C@@H]2[C@@H]1/C=N\[C@@H]1CNCS1, C12H19BrN2OS

36
Br[C@@H]1C[C@H]2CCOC[C@@H]2[C@@H]1/C=N\[C@@H]1CNCS1 C12H19BrN2OS
Br -1.271 -1.734 -3.169
C -1.603 -1.494 -1.264
C -2.882 -0.678 -0.961
C -2.454 0.305 0.134
C -3.419 0.656 1.250
C -2.675 1.539 2.247
O -1.490 0.928 2.737
C -0.556 0.629 1.711
C -1.197 -0.329 0.728
C -0.437 -0.817 -0.519
C 0.168 0.326 -1.295
N 1.384 0.702 -1.311
C 2.354 -0.009 -0.495
C 3.648 0.822 -0.389
N 4.804 -0.046 -0.256
C 4.649 -1.075 -1.249
S 2.874 -1.596 -1.243
H -1.704 -2.510 -0.897
H -3.252 -0.171 -1.849
H -3.668 -1.347 -0.611
H -2.149 1.244 -0.342
H -3.763 -0.253 1.748
H -4.295 1.189 0.876
H -2.420 2.494 1.769
H -3.282 1.748 3.125
H 0.308 0.197 2.213
H -0.243 1.549 1.200
H -1.499 -1.217 1.297
H 0.329 -1.554 -0.280
H -0.511 0.901 -1.921
H 1.953 -0.222 0.499
H 3.735 1.388 -1.317
H 3.599 1.524 0.441
H 4.807 -0.470 0.664
H 5.271 -1.940 -1.040
H 4.886 -0.677 -2.232

Harmonic vibrations (cm^-1): 17, 34, 38, 53, 86, 93, 117, 163, 210, 218, 244, 277, 310, 333, 350, 364, 403, 448, 470, 479, 498, 553, 582, 600, 630, 660, 692, 735, 766, 809, 844, 868, 897, 925, 937, 939, 962, 966, 980, 984, 995, 1017, 1035, 1045, 1080, 1084, 1110, 1133, 1142, 1151, 1154, 1163, 1170, 1191, 1210, 1236, 1250, 1255, 1268, 1278, 1302, 1307, 1313, 1322, 1324, 1332, 1337, 1352, 1362, 1376, 1387, 1396, 1413, 1422, 1430, 1483, 1486, 1495, 1499, 1503, 1507, 1510, 1697, 2983, 2986, 3000, 3016, 3033, 3036, 3059, 3064, 3081, 3084, 3089, 3096, 3109, 3113, 3117, 3125, 3127, 3151, 3512
Zero-point energy: 192.8 kcal/mol
Entropy at 298.15 K (vibrations below 60 cm^-1 counted as 60): 546.1 J/(mol K)
Rotational constants (GHz): 0.368, 0.247, 0.158

### Br[C@@H]1C[C@H]2CCOC[C@@H]2[C@H]1/C=N/[C@H]1CNCS1, C12H19BrN2OS

36
Br[C@@H]1C[C@H]2CCOC[C@@H]2[C@H]1/C=N/[C@H]1CNCS1 C12H19BrN2OS
Br -1.014 2.451 -2.224
C -1.307 1.173 -0.770
C -2.159 1.784 0.356
C -1.141 2.089 1.446
C -1.595 2.302 2.876
C -0.351 2.382 3.756
O 0.479 1.238 3.628
C 0.955 1.055 2.304
C -0.221 0.876 1.368
C 0.041 0.763 -0.141
C 0.555 -0.579 -0.558
N -0.129 -1.376 -1.266
C 0.395 -2.665 -1.665
C 0.324 -2.751 -3.217
N 1.396 -3.572 -3.746
C 2.582 -3.203 -3.020
S 2.123 -3.110 -1.236
H -1.779 0.329 -1.258
H -2.735 2.644 0.025
H -2.859 1.023 0.715
H -0.555 2.963 1.133
H -2.178 3.219 2.985
H -2.219 1.465 3.200
H -0.612 2.440 4.810
H 0.224 3.279 3.492
H 1.550 1.926 1.992
H 1.606 0.183 2.335
H -0.785 -0.004 1.701
H 0.804 1.504 -0.400
H 1.558 -0.847 -0.214
H -0.248 -3.415 -1.208
H -0.643 -3.125 -3.541
H 0.442 -1.735 -3.595
H 1.194 -4.549 -3.570
H 2.925 -2.226 -3.352
H 3.377 -3.932 -3.138

Harmonic vibrations (cm^-1): 15, 16, 40, 50, 72, 108, 124, 167, 188, 209, 236, 272, 319, 326, 352, 368, 432, 443, 468, 492, 497, 535, 547, 595, 632, 662, 682, 703, 750, 825, 845, 873, 915, 922, 930, 940, 965, 978, 982, 991, 1006, 1014, 1054, 1074, 1082, 1092, 1116, 1125, 1138, 1154, 1162, 1166, 1166, 1191, 1209, 1232, 1235, 1247, 1274, 1282, 1289, 1304, 1316, 1324, 1329, 1333, 1337, 1355, 1359, 1375, 1383, 1392, 1396, 1416, 1423, 1484, 1485, 1492, 1494, 1502, 1505, 1509, 1725, 2970, 2980, 2985, 3012, 3032, 3032, 3036, 3047, 3059, 3078, 3079, 3084, 3098, 3113, 3122, 3133, 3152, 3156, 3517
Zero-point energy: 192.6 kcal/mol
Entropy at 298.15 K (vibrations below 60 cm^-1 counted as 60): 548.2 J/(mol K)
Rotational constants (GHz): 0.412, 0.189, 0.139

### Br[C@@H]1CC[C@H](OCc2nc[nH]n2)C1, C8H12BrN3O

25
Br[C@@H]1CC[C@H](OCc2nc[nH]n2)C1 C8H12BrN3O
Br 0.055 -1.830 -3.254
C 0.696 -0.281 -2.266
C 2.147 -0.393 -1.839
C 2.246 0.766 -0.847
C 0.913 0.755 -0.079
O 1.143 0.144 1.184
C 0.189 0.487 2.169
C -1.190 -0.001 1.866
N -1.554 -1.315 1.920
C -2.812 -1.286 1.539
N -3.184 -0.023 1.274
N -2.152 0.822 1.481
C -0.060 -0.067 -0.962
H 0.559 0.552 -2.953
H 2.844 -0.325 -2.671
H 2.301 -1.345 -1.330
H 2.345 1.708 -1.388
H 3.080 0.681 -0.156
H 0.540 1.769 0.087
H 0.540 0.029 3.090
H 0.146 1.573 2.295
H -3.474 -2.129 1.446
H -4.076 0.331 0.979
H -0.219 -1.031 -0.479
H -1.026 0.410 -1.107

Harmonic vibrations (cm^-1): 25, 31, 55, 62, 126, 176, 227, 255, 292, 338, 364, 432, 446, 527, 552, 660, 681, 695, 739, 816, 826, 854, 875, 934, 955, 964, 981, 989, 996, 1021, 1028, 1086, 1105, 1119, 1142, 1173, 1184, 1198, 1230, 1268, 1286, 1287, 1298, 1319, 1344, 1345, 1357, 1374, 1396, 1412, 1481, 1484, 1487, 1488, 1499, 1508, 1556, 3024, 3028, 3055, 3063, 3070, 3094, 3125, 3126, 3130, 3134, 3270, 3678
Zero-point energy: 128.9 kcal/mol
Entropy at 298.15 K (vibrations below 60 cm^-1 counted as 60): 468.1 J/(mol K)
Rotational constants (GHz): 0.880, 0.349, 0.271